Calculated proton affinities (isolated molecules, 298.15 K, machine-learned potential, ±0.6 kcal/mol)

COC12CCC(C(C)(C)C(F)F)C1OCNC2:

ion formed	atom	proton affinity (kcal/mol)
COC12CCC(C(C)(C)C(F)F)C1OC[NH2+]C2	N	225.2
COC12CCC(C(C)(C)C(F)F)C1[OH+]CNC2	O	209.9
C[OH+]C12CCC(C(C)(C)C(F)F)C1OCNC2	O	206.9

COC12CCCC1(S(C)(=O)=O)CCN2:

ion formed	atom	proton affinity (kcal/mol)
COC12CCCC1(S(C)(=O)=O)CC[NH2+]2	N	226.4
COC12CCCC1(S(C)(=O)=[OH+])CCN2	O	214.3